## Computed bond dissociation enthalpies (gas phase, 298.15 K, ±0.019 eV)

### CC(C=O)C[SiH3]

bond	radicals formed	bond dissociation enthalpy (eV)
C-C	C[CH]C=O + [CH2][SiH3]	3.274
C-C	methyl radical ([CH3]) + O=C[CH]C[SiH3]	3.307
C-C	C[CH]C[SiH3] + formyl radical ([CH]=O)	3.463
C-H	C[C](C=O)C[SiH3] + hydrogen atom ([H])	3.597
C-Si	[CH2]C(C)C=O + [SiH3]	3.712
C-H	CC([C]=O)C[SiH3] + hydrogen atom ([H])	3.868
Si-H	CC(C=O)C[SiH2] + hydrogen atom ([H])	4.013
C-H	CC([CH][SiH3])C=O + hydrogen atom ([H])	4.251
C-H	[CH2]C(C=O)C[SiH3] + hydrogen atom ([H])	4.431

### C#CCC(N)C(=O)O

bond	radicals formed	bond dissociation enthalpy (eV)
C-C	C#C[CH2] + N[CH]C(=O)O	2.580
C-H	C#CC[C](N)C(=O)O + hydrogen atom ([H])	3.434
C-N	C#CC[CH]C(=O)O + amino radical ([NH2])	3.552
C-C	C#CC[CH]N + O=[C]O	3.709
C-H	C#C[CH]C(N)C(=O)O + hydrogen atom ([H])	3.896
N-H	C#CCC([NH])C(=O)O + hydrogen atom ([H])	4.400
C-O	C#CCC(N)[C]=O + hydroxyl radical ([OH])	4.719
O-H	C#CCC(N)C([O])=O + hydrogen atom ([H])	4.743
C-C	[C]#C + [CH2]C(N)C(=O)O	5.465
C-H	[C]#CCC(N)C(=O)O + hydrogen atom ([H])	5.774